# Reaction enthalpies from bond strengths, computed (isolated molecules, 298.15 K, bond dissociation enthalpies in kJ/mol, machine-learned potential, ±2 kJ/mol)

C=C(C)CC(=O)CC(O)OC + CCl → CCC(O)OC + C=C(C)CC(=O)Cl
Broken: C-C in C=C(C)CC(=O)CC(O)OC 361, C-Cl in CCl 350
Formed: C-C in CCC(O)OC 381, C-Cl in C=C(C)CC(=O)Cl 352
ΔH = 711 - 733 = -22 kJ/mol

NC(Br)C(=O)NCS + C → CN + O=C(CBr)NCS
Broken: N-C in NC(Br)C(=O)NCS 356, C-H in C 438
Formed: N-C in CN 352, C-H in O=C(CBr)NCS 394
ΔH = 794 - 746 = 48 kJ/mol

C=CC1CCC1B(O)O + Cl → C=CC1CC(Cl)C1B(O)O + [H][H]
Broken: C-H in C=CC1CCC1B(O)O 420, Cl-H in Cl 431
Formed: C-Cl in C=CC1CC(Cl)C1B(O)O 364, H-H in [H][H] 435
ΔH = 851 - 799 = 52 kJ/mol